**Computed conformers (isolated molecules, atoms numbered as in the SMILES, hydrogens last, machine-learned potential, ±0.1 kcal/mol)**

**CCOCCOC1CCNCC1**

conformer,shape,energy above the lowest (kcal/mol)
1,C1-C2-O3-C4 180°; C2-O3-C4-C5 179°; O3-C4-C5-O6 180°; C4-C5-O6-C7 -174°; C5-O6-C7-C8 -72°; O6 on C7 equatorial,0.00
2,C1-C2-O3-C4 71°; C2-O3-C4-C5 170°; O3-C4-C5-O6 179°; C4-C5-O6-C7 -170°; C5-O6-C7-C8 -69°; O6 on C7 equatorial,1.16
3,C1-C2-O3-C4 71°; C2-O3-C4-C5 171°; O3-C4-C5-O6 177°; C4-C5-O6-C7 166°; C5-O6-C7-C8 69°; O6 on C7 axial,1.34
4,C1-C2-O3-C4 72°; C2-O3-C4-C5 165°; O3-C4-C5-O6 -72°; C4-C5-O6-C7 164°; C5-O6-C7-C8 -169°; O6 on C7 equatorial,1.41
5,C1-C2-O3-C4 -82°; C2-O3-C4-C5 172°; O3-C4-C5-O6 -76°; C4-C5-O6-C7 167°; C5-O6-C7-C8 -171°; O6 on C7 equatorial,1.54

**CCOCCOc1c(C(C)=O)ncn1C(=O)CP(C)C**

conformer,shape,energy above the lowest (kcal/mol)
1,C1-C2-O3-C4 -169°; C2-O3-C4-C5 -73°; O3-C4-C5-O6 -55°; C4-C5-O6-C7 -51°; C5-O6-C7-C8 -49°,0.00
2,C1-C2-O3-C4 177°; C2-O3-C4-C5 -79°; O3-C4-C5-O6 -55°; C4-C5-O6-C7 91°; C5-O6-C7-C8 59°,0.76
3,C1-C2-O3-C4 -169°; C2-O3-C4-C5 -180°; O3-C4-C5-O6 74°; C4-C5-O6-C7 -76°; C5-O6-C7-C8 -64°,1.43
4,C1-C2-O3-C4 -180°; C2-O3-C4-C5 84°; O3-C4-C5-O6 180°; C4-C5-O6-C7 -70°; C5-O6-C7-C8 -58°,1.95
5,C1-C2-O3-C4 -179°; C2-O3-C4-C5 174°; O3-C4-C5-O6 171°; C4-C5-O6-C7 143°; C5-O6-C7-C8 -62°,2.57

**CCOCCOc1cn(CC)cc1O[C@@H](C)NO**

conformer,shape,energy above the lowest (kcal/mol)
1,C1-C2-O3-C4 78°; C2-O3-C4-C5 -166°; O3-C4-C5-O6 90°; C4-C5-O6-C7 -53°; C5-O6-C7-C8 129°; hydrogen bond O18-H···O3 1.94 Å,0.00
2,C1-C2-O3-C4 -178°; C2-O3-C4-C5 87°; O3-C4-C5-O6 -175°; C4-C5-O6-C7 179°; C5-O6-C7-C8 69°,1.88
3,C1-C2-O3-C4 -177°; C2-O3-C4-C5 174°; O3-C4-C5-O6 -71°; C4-C5-O6-C7 108°; C5-O6-C7-C8 -49°,1.98
4,C1-C2-O3-C4 177°; C2-O3-C4-C5 93°; O3-C4-C5-O6 -70°; C4-C5-O6-C7 176°; C5-O6-C7-C8 125°,2.09
5,C1-C2-O3-C4 -105°; C2-O3-C4-C5 82°; O3-C4-C5-O6 -79°; C4-C5-O6-C7 179°; C5-O6-C7-C8 -4°,3.29

**CCOCCOc1nc(CC(=O)c2cccnn2)cs1**

conformer,shape,energy above the lowest (kcal/mol)
1,C1-C2-O3-C4 -163°; C2-O3-C4-C5 -85°; O3-C4-C5-O6 62°; C4-C5-O6-C7 70°; C5-O6-C7-N8 3°,0.00
2,C1-C2-O3-C4 -177°; C2-O3-C4-C5 86°; O3-C4-C5-O6 -173°; C4-C5-O6-C7 81°; C5-O6-C7-N8 2°,0.45
3,C1-C2-O3-C4 -178°; C2-O3-C4-C5 -179°; O3-C4-C5-O6 180°; C4-C5-O6-C7 81°; C5-O6-C7-N8 4°,0.47
4,C1-C2-O3-C4 -180°; C2-O3-C4-C5 173°; O3-C4-C5-O6 175°; C4-C5-O6-C7 80°; C5-O6-C7-N8 0°,0.56
5,C1-C2-O3-C4 -169°; C2-O3-C4-C5 -82°; O3-C4-C5-O6 72°; C4-C5-O6-C7 77°; C5-O6-C7-N8 -2°,0.97

**CCOCCc1c(C)ncnc1C**

conformer,shape,energy above the lowest (kcal/mol)
1,C1-C2-O3-C4 179°; C2-O3-C4-C5 174°; O3-C4-C5-C6 -66°; C4-C5-C6-C7 95°,0.00
2,C1-C2-O3-C4 -180°; C2-O3-C4-C5 180°; O3-C4-C5-C6 180°; C4-C5-C6-C7 89°,0.28
3,C1-C2-O3-C4 -176°; C2-O3-C4-C5 106°; O3-C4-C5-C6 -60°; C4-C5-C6-C7 95°,1.28
4,C1-C2-O3-C4 -179°; C2-O3-C4-C5 -82°; O3-C4-C5-C6 -179°; C4-C5-C6-C7 89°,1.43
5,C1-C2-O3-C4 76°; C2-O3-C4-C5 178°; O3-C4-C5-C6 -179°; C4-C5-C6-C7 90°,1.49

**CCOCCc1n[nH]nc1SC**

conformer,shape,energy above the lowest (kcal/mol)
1,C1-C2-O3-C4 179°; C2-O3-C4-C5 -173°; O3-C4-C5-C6 64°; C4-C5-C6-N7 97°; N9-C10-S11-C12 27°,0.00
2,C1-C2-O3-C4 179°; C2-O3-C4-C5 178°; O3-C4-C5-C6 178°; C4-C5-C6-N7 100°; N9-C10-S11-C12 4°,0.24
3,C1-C2-O3-C4 -180°; C2-O3-C4-C5 178°; O3-C4-C5-C6 178°; C4-C5-C6-N7 93°; N9-C10-S11-C12 4°,0.27
4,C1-C2-O3-C4 -173°; C2-O3-C4-C5 -67°; O3-C4-C5-C6 -52°; C4-C5-C6-N7 104°; N9-C10-S11-C12 1°,1.06
5,C1-C2-O3-C4 178°; C2-O3-C4-C5 -83°; O3-C4-C5-C6 178°; C4-C5-C6-N7 95°; N9-C10-S11-C12 2°,1.30